Calculated effects of one substituent (gas phase, 298.15 K, from a machine-learned potential, ±0.5 kcal/mol)

Bond dissociation enthalpy

| substituent | molecule | product | bond dissociation enthalpy (kcal/mol) |
| --- | --- | --- | --- |
| dihydroxyboryl | CSCc1cccc(B(O)O)c1 | CSCc1[c]ccc(B(O)O)c1 + [H] | 112.5 |
| acetyl | CSCc1cccc(C(C)=O)c1 | CSCc1[c]ccc(C(C)=O)c1 + [H] | 113.0 |
| 4-aminophenyl | CSCc1cccc(-c2ccc(N)cc2)c1 | CSCc1[c]ccc(-c2ccc(N)cc2)c1 + [H] | 113.0 |
| vinyl | C=Cc1cccc(CSC)c1 | C=Cc1cc[c]c(CSC)c1 + [H] | 113.2 |
| H | CSCc1ccccc1 | CSCc1[c]cccc1 + [H] | 113.2 |
| dimethoxyphosphoryloxy | COP(=O)(OC)Oc1cccc(CSC)c1 | COP(=O)(OC)Oc1cc[c]c(CSC)c1 + [H] | 113.6 |
| nitroamino | CSCc1cccc(N[N+](=O)[O-])c1 | CSCc1[c]ccc(N[N+](=O)[O-])c1 + [H] | 113.8 |
| hydroxy | CSCc1cccc(O)c1 | CSCc1[c]ccc(O)c1 + [H] | 113.8 |

Deprotonation enthalpy

| substituent | molecule | product | deprotonation enthalpy (kcal/mol) |
| --- | --- | --- | --- |
| 2-hydroxyethyl | OCCCCO | [O-]CCCCO | 357.1 |
| methylsulfonyl | CS(=O)(=O)CCO | CS(=O)(=O)CC[O-] | 357.6 |
| nitro | O=[N+]([O-])CCO | O=[N+]([O-])CC[O-] | 360.7 |
| hydroxymethyl | OCCCO | [O-]CCCO | 361.4 |
| hydroxy | OCCO | [O-]CCO | 365.7 |
| acetyl | CC(=O)CCO | CC(=O)CC[O-] | 367.5 |
| formyl | O=CCCO | O=CCC[O-] | 368.9 |
| benzyl | OCCCc1ccccc1 | [O-]CCCc1ccccc1 | 370.4 |
| fluoromethyl | OCCCF | [O-]CCCF | 371.2 |
| methoxycarbonyl | COC(=O)CCO | COC(=O)CC[O-] | 371.2 |
| 2-furyl | OCCc1ccco1 | [O-]CCc1ccco1 | 372.0 |
| fluoro | OCCF | [O-]CCF | 372.1 |
| aminomethyl | NCCCO | NCCC[O-] | 372.7 |
| oxiranyl | OCCC1CO1 | [O-]CCC1CO1 | 372.8 |
| isopropenyl | C=C(C)CCO | C=C(C)CC[O-] | 373.5 |
| 4-aminophenyl | Nc1ccc(CCO)cc1 | Nc1ccc(CC[O-])cc1 | 373.9 |
| propynyl | CC#CCCO | CC#CCC[O-] | 374.2 |
| vinyl | C=CCCO | C=CCC[O-] | 375.1 |
| isopropyl | CC(C)CCO | CC(C)CC[O-] | 375.3 |
| methoxy | COCCO | COCC[O-] | 375.4 |